Reaction enthalpies from bond strengths (calculated, isolated molecules, 298.15 K, bond dissociation enthalpies in kJ/mol, ±2 kJ/mol)

C1NCC2CNCSC2S1 + chloromethane, CCl -> methane, C + ClC12CNCSC1SCNC2
Broken: H-C in C1NCC2CNCSC2S1 405.6, C-Cl in chloromethane, CCl 349.7
Formed: H-C in methane, C 438.0, C-Cl in ClC12CNCSC1SCNC2 329.0
ΔH = 755.3 - 767.0 = -11.7 kJ/mol